## Calculated geometry (isolated molecules, Å, at the energy minimum)

### COCC(=O)/C=C(/O)OC, C6H10O4

20
C6H10O4
H 0.5581 -2.6809 1.7133
H 2.0189 1.4081 0.0137
H 1.4845 2.7764 -0.9842
H -1.1059 -2.9759 -1.2038
O -1.2270 -1.1483 -0.2101
O 0.2265 1.1293 -1.0066
C -0.4091 -1.3294 0.8166
O -0.0070 1.8968 2.3052
H 0.5024 -0.5893 2.5483
C 1.5230 1.6857 -0.9205
H -0.5776 2.7008 0.0797
H 0.0614 -1.7248 -1.7242
H 2.0936 1.2951 -1.7580
H -1.6588 -1.5585 -2.1310
C -0.6104 1.6095 0.0245
C 0.0009 -0.3307 1.6257
H -1.6207 1.2840 -0.2115
C -0.2060 1.0957 1.4052
C -0.9556 -1.9171 -1.3893
O -0.0911 -2.6265 1.0072

Rotational constants (GHz): 1.791, 1.040, 0.788

### COC/C(O)=C/C(=O)CC#N, C7H9NO3

20
C7H9NO3
C -0.2064 -0.9964 -0.4362
C -0.4492 -1.6014 0.9077
O -0.3496 -1.8711 -1.4151
H -1.4669 -2.0121 0.9167
N 0.9680 3.7213 -0.1000
H 1.6070 2.2502 -2.8143
H -0.3626 -0.3811 3.9061
O 0.2174 0.0597 -2.9724
H -0.0952 2.6598 -2.8703
C 0.8442 3.0714 -1.0474
C -0.5095 -1.1820 3.1891
C 0.1222 0.3105 -0.6350
H 0.2216 0.9627 0.2154
C 0.6843 2.2400 -2.2352
O -0.2757 -0.6400 1.9068
C 0.3236 0.7815 -1.9722
H -1.5313 -1.5621 3.2734
H 0.1893 -1.9950 3.4045
H 0.2419 -2.4442 1.0336
H -0.1732 -1.3716 -2.2551

Rotational constants (GHz): 1.410, 0.686, 0.466

### COC/C(O)=C\C(=O)CCc1ccccc1, C13H16O3

32
C13H16O3
H -0.5984 -1.9050 -3.4595
H 3.5252 3.0576 -1.5727
C -1.3151 -2.3660 -0.1717
C -2.6887 -2.5815 -0.2949
C 0.2071 0.0209 1.2883
C -1.1890 -2.0932 -2.5736
C -3.3086 -2.5526 -1.5388
H 2.6699 1.6422 0.9030
H 4.4488 2.9772 -0.0550
C 1.9558 2.2665 0.3605
H 1.0448 4.2583 1.0840
H 1.7395 1.7582 -0.5824
H -4.3730 -2.7264 -1.6151
H -0.5012 -1.0896 2.9303
C -2.5584 -2.3070 -2.6839
C 3.6792 3.5287 -0.5994
O 2.4744 3.5622 0.1360
C -0.7526 -1.0024 1.8684
C -0.5721 -2.1213 -1.3268
H 3.9993 4.5560 -0.7401
H -3.2763 -2.7812 0.5930
H -3.0372 -2.2863 -3.6527
C -0.0963 1.4140 1.5776
H -1.1667 -3.1034 1.8210
O 1.1922 -0.3306 0.6494
C -0.6695 -2.3667 1.1890
O 0.3605 3.6899 1.4675
C 0.6908 2.4283 1.1649
H 0.3779 -2.6525 1.1047
H -0.9839 1.6564 2.1443
H -1.7691 -0.6070 1.8240
H 0.4907 -1.9436 -1.2390

Rotational constants (GHz): 0.947, 0.231, 0.212

### COC/C(O)=C/C(=O)C[N+](=O)[O-], C6H9NO5

21
C6H9NO5
O -0.4045 2.4480 -0.2216
C -1.5718 1.7446 0.0876
C -0.2620 -0.3755 -0.3247
C -0.1808 -1.8015 -0.2435
H -0.0616 3.1939 1.6802
H -1.9920 2.0504 1.0522
H 0.9154 -3.0146 -1.6314
O 2.4690 -1.1877 -1.9556
C 0.4433 2.6168 0.9016
H 1.3165 3.1611 0.5570
O -1.1026 -2.5205 0.1587
H 0.7593 1.6565 1.3152
H 1.3450 -3.2534 0.0934
H 0.5441 0.2209 -0.7186
C 1.0833 -2.5323 -0.6733
O 2.8343 -1.2944 0.1834
C -1.3879 0.2533 0.1145
H -2.2297 -1.3499 0.5427
H -2.3112 1.9743 -0.6807
O -2.4392 -0.3830 0.5960
N 2.2330 -1.6072 -0.8330

Rotational constants (GHz): 1.186, 0.645, 0.464